**Reaction energies, calculated (gas phase, 298.15 K, ±3 kJ/mol)**

reaction: reaction enthalpy (kJ/mol); ΔG (kJ/mol)
C#Cc1nc(O)cc(C(C)(C)C)n1 + [H][H] (hydrogen) → C=Cc1nc(O)cc(C(C)(C)C)n1: -194; -157